Isomers (computed, gas phase, 298.15 K):

C12H22N2O3S3 (±0.3 kcal/mol)

isomer: relative enthalpy (kcal/mol)
CSC[C@@H](C[C@@H]1SC[C@H]2NC[C@H](C(C)=O)[C@H]12)S(N)(=O)=O: 9.7
CSC[C@@H](C[C@@H]1SC[C@@H]2NC[C@@H](C(C)=O)[C@H]21)S(N)(=O)=O: 8.5
CSC[C@@H](C[C@@H]1SC[C@@H]2NC[C@@H](C(C)=O)[C@@H]21)S(N)(=O)=O: 1.1
CSC[C@@H](C[C@@H]1SC[C@H]2NC[C@H](C(C)=O)[C@@H]12)S(N)(=O)=O: 0.0

C9H9FN2O2 (±0.2 kcal/mol)

NCC(=O)O/N=C\c1ccc(F)cc1: 2.0
NCC(=O)O/N=C/c1ccc(F)cc1: 0.0

C5H13NS (±0.3 kcal/mol)

CSCCN(C)C: 15.2
CN(C)CCCS: 12.0
CCCNCSC: 7.9
CCC[C@@H](S)CN: 0.0

C10H13NO3 (±0.6 kcal/mol)

O=[N+]([O-])C[C@@H](CO)Cc1ccccc1: 54.2
COC(=O)[C@H]1C=C[C@@H](NC(C)=O)C=C1: 0.9
CC(=O)Oc1cccc(OCCN)c1: 0.0

C10H16F3NOS (±0.7 kcal/mol)

FC(F)(F)O[C@@]12CCCS[C@H]1CCCNC2: 4.5
C[C@@]12NCCCC[C@H]1CS[C@@]2(O)C(F)(F)F: 4.2
CCS[C@@H]1[C@H]2CCC[C@H]2N[C@@H]1OC(F)(F)F: 0.0

C12H13N5 (±0.7 kcal/mol)

CC(C)c1cnc(/N=N/c2ccccc2)nn1: 39.7
C(=N\[C@@H]1CCCN1)/c1ccc2nnncc2c1: 35.5
C(=C/[C@@H]1CCCc2nc[nH]c21)/c1cncnn1: 15.4
C(=C\[C@@H]1CNc2[nH]cnc2C1)/c1ncccn1: 0.0

C12H16O2S (±0.2 kcal/mol)

CCc1cccc(/C=C\CS(C)(=O)=O)c1: 1.7
CCc1cccc(/C=C/CS(C)(=O)=O)c1: 0.0

C11H14N2OSi (±0.2 kcal/mol)

CO/C(C[SiH3])=N\Cc1ccc(C#N)cc1: 2.9
CO/C(C[SiH3])=N/Cc1ccc(C#N)cc1: 0.0